Calculated reaction energies (gas phase, 298.15 K, ±0.7 kcal/mol)

| reaction | type | ΔH (kcal/mol) |
| --- | --- | --- |
| C1OCC2Cc3nnoc3C2O1 + chlorine (ClCl) ⇌ ClC12COCOC1c1onnc1C2 + hydrogen chloride (Cl) | chlorination of a saturated carbon | -30.2 |
| NC(=O)CCC(=O)O + chlorine (ClCl) ⇌ NC(=O)C(Cl)CC(=O)O + hydrogen chloride (Cl) | chlorination of a saturated carbon | -27.3 |
| CC(C)(C)C1CC(S)CO1 + chlorine (ClCl) ⇌ CC(C)(C)C1CC(S)C(Cl)O1 + hydrogen chloride (Cl) | chlorination of a saturated carbon | -35.1 |
| CC(CF)c1ccccc1 + chlorine (ClCl) ⇌ CC(c1ccccc1)C(F)Cl + hydrogen chloride (Cl) | chlorination of a saturated carbon | -31.0 |
| CC(=O)CC(S)C(=O)NCCc1ccccc1 + chlorine (ClCl) ⇌ CC(=O)C(Cl)C(S)C(=O)NCCc1ccccc1 + hydrogen chloride (Cl) | chlorination of a saturated carbon | -24.2 |
| CN(C)c1nc(C(C)(C)C)co1 + chlorine (ClCl) ⇌ CN(CCl)c1nc(C(C)(C)C)co1 + hydrogen chloride (Cl) | chlorination of a saturated carbon | -31.6 |
| CCC1CC(=O)N(Cc2ccccc2)C1 + methane (C) ⇌ ethane (CC) + CC1CC(=O)N(Cc2ccccc2)C1 | exchange of groups with methane | 2.8 |
| CCC(=O)NCCl + methane (C) ⇌ propane (CCC) + O=CNCCl | exchange of groups with methane | 10.1 |
| CC(=O)Nc1cccc(CCOC(C)=O)c1 + chlorine (ClCl) ⇌ CC(=O)Nc1ccc(Cl)c(CCOC(C)=O)c1 + hydrogen chloride (Cl) | chlorination of the aromatic ring | -29.8 |
| CC(C)c1ccncc1F + nitric acid (O[N+](=O)[O-]) ⇌ CC(C)c1c(F)cncc1[N+](=O)[O-] + water (O) | nitration of the aromatic ring with nitric acid | -24.1 |
| FC(F)(F)OC1CN=NN1 + chlorine (ClCl) ⇌ FC(F)(F)OC1NN=NC1Cl + hydrogen chloride (Cl) | chlorination of a saturated carbon | -24.5 |
| NCc1nnc(N)o1 + chlorine (ClCl) ⇌ Nc1nnc(C(N)Cl)o1 + hydrogen chloride (Cl) | chlorination of a saturated carbon | -30.9 |